Molecules relaxed and distorted: calculated positions (Å); atoms in the order of the SMILES, hydrogens last

C/C([SiH3])=C\[S@](C)=O

Relaxed:
atom x y z
C1 0.470 -0.448 1.693
C2 -0.065 0.547 0.696
Si3 0.213 2.366 1.022
C4 -0.712 0.189 -0.421
S5 -1.136 -1.483 -0.877
C6 0.284 -1.739 -1.954
O7 -2.323 -1.377 -1.755
H8 1.558 -0.499 1.626
H9 0.071 -1.448 1.533
H10 0.230 -0.139 2.710
H11 -0.459 3.156 -0.024
H12 -0.327 2.709 2.352
H13 1.660 2.660 1.024
H14 -1.105 0.901 -1.141
H15 1.194 -1.710 -1.357
H16 0.289 -0.964 -2.716
H17 0.159 -2.718 -2.410

2.796 eV higher:
atom x y z
C1 0.433 -0.448 1.656
C2 -0.053 0.588 0.723
Si3 0.137 2.337 0.895
C4 -0.721 0.183 -0.378
S5 -1.119 -1.358 -0.838
C6 0.372 -1.629 -1.985
O7 -2.285 -1.339 -1.831
H8 1.582 -0.472 1.611
H9 0.036 -1.477 1.550
H10 0.256 -0.364 2.858
H11 -0.445 3.069 0.030
H12 -0.387 2.700 2.341
H13 1.660 2.767 1.014
H14 -1.124 0.938 -1.282
H15 1.206 -1.671 -1.306
H16 0.243 -1.069 -2.792
H17 0.115 -2.752 -2.526

CO/C(CS(C)(=O)=O)=N/COC(F)(F)F

Relaxed:
atom x y z
C1 1.865 1.835 1.000
O2 0.583 1.752 0.366
C3 0.090 0.509 0.227
C4 -1.263 0.573 -0.425
S5 -1.204 0.223 -2.177
C6 -0.135 1.465 -2.825
O7 -2.522 0.442 -2.690
O8 -0.566 -1.050 -2.340
N9 0.757 -0.499 0.598
C10 0.235 -1.823 0.437
O11 0.499 -2.601 1.611
C12 -0.160 -2.255 2.723
F13 0.363 -1.188 3.335
F14 -0.110 -3.268 3.570
F15 -1.450 -1.964 2.490
H16 2.088 2.895 1.053
H17 1.822 1.394 1.993
H18 2.612 1.307 0.413
H19 -1.946 -0.181 -0.034
H20 -1.701 1.559 -0.299
H21 -0.556 2.444 -2.617
H22 0.853 1.356 -2.387
H23 -0.099 1.285 -3.898
H24 -0.831 -1.875 0.221
H25 0.777 -2.335 -0.348

0.274 eV higher:
atom x y z
C1 1.865 1.835 1.000
O2 0.583 1.752 0.366
C3 0.090 0.509 0.227
C4 -1.263 0.573 -0.425
S5 -1.204 0.223 -2.177
C6 -0.135 1.465 -2.825
O7 -2.522 0.442 -2.690
O8 -0.566 -1.050 -2.340
N9 0.757 -0.499 0.598
C10 0.235 -1.823 0.437
O11 0.499 -2.601 1.611
C12 -0.160 -2.255 2.723
F13 0.363 -1.188 3.335
F14 -0.110 -3.268 3.570
F15 -1.347 -1.988 2.509
H16 2.088 2.895 1.053
H17 1.822 1.394 1.993
H18 2.612 1.307 0.413
H19 -1.946 -0.181 -0.034
H20 -1.701 1.559 -0.299
H21 -0.556 2.444 -2.617
H22 0.853 1.356 -2.387
H23 -0.099 1.285 -3.898
H24 -0.831 -1.875 0.221
H25 0.777 -2.335 -0.348

C=CO[C@H](/C=C/CCl)[C@@H]1CO1

Relaxed:
atom x y z
C1 -1.227 2.036 1.864
C2 -0.567 1.009 2.399
O3 0.239 0.111 1.780
C4 0.424 0.269 0.373
C5 -0.762 -0.282 -0.367
C6 -0.681 -1.000 -1.486
C7 -1.885 -1.512 -2.192
Cl8 -1.863 -3.308 -2.248
C9 1.706 -0.446 0.052
C10 2.974 0.275 0.060
O11 2.321 -0.051 -1.174
H12 -1.813 2.658 2.521
H13 -1.214 2.281 0.814
H14 -0.619 0.788 3.456
H15 0.564 1.330 0.144
H16 -1.731 -0.063 0.068
H17 0.279 -1.228 -1.935
H18 -1.916 -1.187 -3.228
H19 -2.802 -1.222 -1.689
H20 1.704 -1.514 0.237
H21 3.891 -0.268 0.244
H22 2.979 1.328 0.308

4.196 eV higher:
atom x y z
C1 -1.223 2.005 1.820
C2 -0.590 0.974 2.390
O3 0.258 0.111 1.754
C4 0.301 0.233 0.405
C5 -0.795 -0.286 -0.464
C6 -0.630 -0.977 -1.436
C7 -1.962 -1.540 -2.235
Cl8 -1.818 -3.378 -2.378
C9 1.802 -0.383 0.103
C10 2.944 0.311 0.124
O11 2.395 -0.166 -1.067
H12 -1.867 2.639 2.738
H13 -1.168 2.273 0.892
H14 -0.514 0.780 3.428
H15 0.549 1.337 0.066
H16 -1.928 -0.071 0.120
H17 0.293 -1.277 -2.108
H18 -2.087 -1.242 -3.256
H19 -2.863 -1.305 -1.601
H20 1.705 -1.430 0.231
H21 3.890 -0.294 0.177
H22 3.034 1.334 0.257

O=C(CC(F)F)/N=C\c1ccc(C(F)(F)F)cc1

0.472 eV higher:
atom x y z
O1 -2.538 -0.899 2.001
C2 -1.419 -1.353 1.942
C3 -1.087 -2.636 1.208
C4 -2.170 -3.003 0.230
F5 -2.156 -2.128 -0.813
F6 -1.914 -4.235 -0.283
N7 -0.353 -0.839 2.669
C8 0.508 0.001 2.260
C9 0.633 0.656 0.945
C10 1.849 1.297 0.678
C11 2.075 1.905 -0.545
C12 0.976 1.837 -1.491
C13 1.333 2.567 -2.825
F14 0.350 2.371 -3.702
F15 2.466 2.128 -3.385
F16 1.470 3.891 -2.666
C17 -0.145 1.270 -1.256
C18 -0.368 0.659 -0.029
H19 -0.979 -3.434 1.943
H20 -0.140 -2.543 0.677
H21 -3.169 -3.001 0.657
H22 1.291 0.264 2.969
H23 2.621 1.308 1.435
H24 3.019 2.388 -0.751
H25 -0.919 1.269 -2.007
H26 -1.331 0.209 0.159

Relaxed:
atom x y z
O1 -2.538 -0.899 2.001
C2 -1.419 -1.353 1.942
C3 -1.087 -2.636 1.208
C4 -2.170 -3.003 0.230
F5 -2.156 -2.128 -0.813
F6 -1.914 -4.235 -0.283
N7 -0.353 -0.839 2.669
C8 0.508 0.001 2.260
C9 0.633 0.656 0.945
C10 1.849 1.297 0.678
C11 2.075 1.905 -0.545
C12 1.073 1.886 -1.512
C13 1.333 2.567 -2.825
F14 0.350 2.371 -3.702
F15 2.466 2.128 -3.385
F16 1.470 3.891 -2.666
C17 -0.145 1.270 -1.256
C18 -0.368 0.659 -0.029
H19 -0.979 -3.434 1.943
H20 -0.140 -2.543 0.677
H21 -3.169 -3.001 0.657
H22 1.291 0.264 2.969
H23 2.621 1.308 1.435
H24 3.019 2.388 -0.751
H25 -0.919 1.269 -2.007
H26 -1.331 0.209 0.159